A relaxed molecule: calculated positions (Å); atoms in the order of the SMILES, hydrogens last

C[S@](=O)C(O)(O)CC(F)F

{"atoms": ["C", "S", "O", "C", "O", "O", "C", "C", "F", "F", "H", "H", "H", "H", "H", "H", "H", "H"],
 "positions": [[-1.76, 1.18, 0.37], [-1.42, -0.58, 0.47], [-1.68, -0.96, 1.9], [0.47, -0.51, 0.57], [0.88, -1.84, 0.44], [0.74, 0.03, 1.8], [1.18, 0.29, -0.5], [0.96, -0.24, -1.89], [1.7, 0.49, -2.77], [-0.35, -0.06, -2.25], [-2.82, 1.28, 0.6], [-1.56, 1.52, -0.64], [-1.16, 1.7, 1.1], [0.51, -2.33, 1.19], [0.01, -0.26, 2.38], [2.24, 0.24, -0.28], [0.87, 1.33, -0.47], [1.2, -1.29, -2.02]]}

Double bond: S2=O3

Angles: C1–S2–O3 106°, C1–S2–C4 99°, O3–S2–C4 98°, S2–C4–O5 105°, S2–C4–O6 105°, S2–C4–C7 117°, O5–C4–O6 114°, O5–C4–C7 107°, O6–C4–C7 110°, C4–C7–C8 113°, C7–C8–F9 109°, C7–C8–F10 110°, F9–C8–F10 106°